Calculated positions (Å), relaxed positions (Å), forces (kcal/mol/Å, ±0.2) and work on the way back, half of force times distance (kcal/mol), distorted molecules. Atoms in the order of the SMILES, hydrogens last

# C#CC[C@@H](C=C)C[C@H](C=C)SC

Positions:
C1 2.959 -0.499 3.012
C2 2.368 -1.189 2.221
C3 1.644 -1.999 1.243
C4 0.775 -1.218 0.290
C5 0.223 -2.048 -0.787
C6 0.491 -2.006 -2.092
C7 -0.223 -0.327 0.966
C8 -0.937 0.659 0.045
C9 -0.014 1.710 -0.476
C10 0.108 2.028 -1.764
S11 -2.277 1.421 1.015
C12 -3.116 2.334 -0.290
H13 3.484 0.097 3.717
H14 0.965 -2.676 1.766
H15 2.356 -2.621 0.697
H16 1.538 -0.471 -0.262
H17 -0.492 -2.775 -0.412
H18 0.016 -2.683 -2.787
H19 1.193 -1.286 -2.494
H20 0.244 0.224 1.786
H21 -0.960 -1.003 1.408
H22 -1.397 0.125 -0.790
H23 0.563 2.240 0.275
H24 0.782 2.807 -2.091
H25 -0.463 1.511 -2.524
H26 -3.498 1.655 -1.049
H27 -2.448 3.061 -0.744
H28 -3.950 2.853 0.177

Relaxed positions:
C1 2.959 -0.499 3.012
C2 2.368 -1.189 2.221
C3 1.644 -1.999 1.243
C4 0.843 -1.150 0.239
C5 0.223 -2.048 -0.787
C6 0.491 -2.006 -2.092
C7 -0.223 -0.327 0.966
C8 -0.937 0.659 0.045
C9 -0.014 1.710 -0.476
C10 0.108 2.028 -1.764
S11 -2.277 1.421 1.015
C12 -3.116 2.334 -0.290
H13 3.484 0.097 3.717
H14 0.965 -2.676 1.766
H15 2.356 -2.621 0.697
H16 1.538 -0.471 -0.262
H17 -0.492 -2.775 -0.412
H18 0.016 -2.683 -2.787
H19 1.193 -1.286 -2.494
H20 0.244 0.224 1.786
H21 -0.960 -1.003 1.408
H22 -1.397 0.125 -0.790
H23 0.563 2.240 0.275
H24 0.782 2.807 -2.091
H25 -0.463 1.511 -2.524
H26 -3.498 1.655 -1.049
H27 -2.448 3.061 -0.744
H28 -3.950 2.853 0.177

Forces:
C1 0.4 0.1 0.4
C2 -2.5 1.5 -2.4
C3 -5.9 -16.6 14.0
C4 78.8 78.6 -54.1
C5 -18.3 -20.7 0.2
C6 2.4 3.6 3.7
C7 -18.3 -6.6 13.2
C8 1.6 -1.8 -2.2
C9 0.3 -0.3 0.8
C10 0.0 0.2 -0.7
S11 0.0 -0.2 0.3
C12 0.1 0.0 0.5
H13 -0.2 -0.3 -0.4
H14 4.4 -5.5 6.1
H15 -2.0 1.5 -1.4
H16 -32.4 -31.3 23.3
H17 -3.9 -5.3 -5.4
H18 -0.2 -0.1 0.9
H19 0.4 0.4 0.2
H20 1.4 -1.7 -1.2
H21 -6.7 4.5 4.7
H22 0.0 0.1 0.0
H23 0.1 0.0 -0.1
H24 0.0 0.1 0.1
H25 -0.1 -0.2 0.0
H26 0.0 0.0 0.0
H27 0.1 0.1 -0.3
H28 0.3 -0.2 -0.1

Work:
C1 0.0
C2 0.0
C3 0.0
C4 6.7
C5 0.0
C6 0.0
C7 0.0
C8 0.0
C9 0.0
C10 0.0
S11 0.0
C12 0.0
H13 0.0
H14 0.0
H15 0.0
H16 0.0
H17 0.0
H18 0.0
H19 0.0
H20 0.0
H21 0.0
H22 0.0
H23 0.0
H24 0.0
H25 0.0
H26 0.0
H27 0.0
H28 0.0

Sum of the work: 6.7 kcal/mol. Energy above the relaxed shape: 7.2 kcal/mol

# CSc1ccc(C=O)o1

Positions:
C1 0.187 -1.158 -2.780
S2 0.111 0.570 -2.236
C3 0.013 0.271 -0.535
C4 0.034 -0.900 0.239
C5 -0.082 -0.406 1.609
C6 -0.128 0.940 1.515
C7 -0.245 1.959 2.573
O8 -0.269 1.713 3.721
O9 -0.065 1.390 0.248
H10 0.265 -1.070 -3.874
H11 1.085 -1.607 -2.390
H12 -0.684 -1.729 -2.535
H13 0.106 -1.902 -0.114
H14 -0.120 -1.008 2.459
H15 -0.244 3.008 2.193

Relaxed positions:
C1 0.213 -1.136 -2.807
S2 0.095 0.566 -2.242
C3 0.014 0.260 -0.538
C4 0.026 -0.875 0.229
C5 -0.067 -0.432 1.576
C6 -0.131 0.929 1.538
C7 -0.236 1.951 2.563
O8 -0.285 1.703 3.749
O9 -0.081 1.363 0.235
H10 0.283 -1.088 -3.890
H11 1.106 -1.611 -2.411
H12 -0.674 -1.697 -2.529
H13 0.095 -1.887 -0.125
H14 -0.088 -1.029 2.471
H15 -0.271 2.985 2.183

Forces:
C1 10.0 21.6 -20.0
S2 -4.0 -7.9 -1.1
C3 5.2 -22.9 16.1
C4 -6.4 59.0 8.3
C5 5.7 -9.5 -59.0
C6 -5.7 13.3 38.8
C7 11.2 20.0 -76.0
O8 -5.0 -16.7 70.1
O9 -0.9 -18.7 -21.7
H10 0.2 -4.6 9.1
H11 5.5 -5.7 2.2
H12 -11.8 -3.3 6.4
H13 -0.1 -7.5 -1.9
H14 -1.0 -11.5 28.1
H15 -2.9 -5.6 0.5

Work:
C1 0.6
S2 0.1
C3 0.1
C4 0.7
C5 1.1
C6 0.4
C7 0.4
O8 1.1
O9 0.4
H10 0.0
H11 0.0
H12 -0.1
H13 0.0
H14 0.3
H15 0.1

Sum of the work: 5.1 kcal/mol. Energy above the relaxed shape: 5.1 kcal/mol

# FC[C@@H](Cl)CC(F)(F)F

Positions:
F1 -2.046 -0.704 -1.201
C2 -0.781 -1.158 -1.340
C3 0.022 -0.776 -0.123
Cl4 1.656 -1.524 -0.334
C5 0.089 0.711 0.002
C6 0.609 1.236 1.389
F7 -0.113 0.666 2.391
F8 1.841 0.869 1.593
F9 0.496 2.471 1.481
H10 -0.827 -2.267 -1.432
H11 -0.339 -0.725 -2.239
H12 -0.411 -1.231 0.785
H13 -0.898 1.164 -0.113
H14 0.735 1.182 -0.735

Relaxed positions:
F1 -2.076 -0.682 -1.204
C2 -0.784 -1.157 -1.355
C3 0.024 -0.776 -0.130
Cl4 1.636 -1.507 -0.356
C5 0.099 0.730 0.030
C6 0.603 1.198 1.369
F7 -0.108 0.664 2.373
F8 1.882 0.890 1.585
F9 0.493 2.527 1.467
H10 -0.823 -2.238 -1.464
H11 -0.355 -0.709 -2.251
H12 -0.411 -1.237 0.754
H13 -0.910 1.130 -0.075
H14 0.728 1.167 -0.744

Forces:
F1 -24.8 11.6 2.6
C2 17.5 -34.4 -7.6
C3 3.4 -12.4 9.7
Cl4 -9.5 4.8 0.6
C5 11.2 34.2 34.0
C6 -37.5 -113.7 -37.2
F7 -4.1 1.6 -0.1
F8 39.9 -3.4 6.5
F9 -5.7 102.4 7.9
H10 3.8 17.3 -0.7
H11 -0.3 -1.3 0.5
H12 4.7 5.1 -11.1
H13 -1.1 -6.9 -0.1
H14 2.3 -4.9 -4.9

Work:
F1 0.5
C2 0.0
C3 0.0
Cl4 0.1
C5 0.9
C6 2.6
F7 0.0
F8 0.8
F9 2.8
H10 0.3
H11 0.0
H12 0.2
H13 0.1
H14 0.1

Sum of the work: 8.3 kcal/mol. Energy above the relaxed shape: 7.8 kcal/mol

# O=C(CCc1ccccc1)SCCF

Positions:
O1 -0.856 1.931 -1.302
C2 -0.102 1.932 -0.365
C3 -0.385 2.121 1.231
C4 -1.539 1.020 1.532
C5 -1.086 -0.428 1.300
C6 -0.125 -0.924 2.273
C7 0.434 -2.227 2.124
C8 0.040 -2.901 0.976
C9 -0.684 -2.359 -0.026
C10 -1.264 -1.083 0.167
S11 1.708 1.635 -0.556
C12 1.711 1.469 -2.426
C13 1.253 0.087 -2.656
F14 1.327 -0.161 -4.085
H15 0.371 2.006 1.825
H16 -0.811 3.108 1.288
H17 -2.404 1.177 0.921
H18 -1.832 1.223 2.620
H19 0.075 -0.418 3.237
H20 1.043 -2.571 2.897
H21 0.484 -3.909 0.822
H22 -1.012 -2.883 -0.944
H23 -1.912 -0.665 -0.610
H24 0.951 2.174 -2.799
H25 2.676 1.587 -2.626
H26 0.238 -0.166 -2.383
H27 1.878 -0.762 -2.243

Relaxed positions:
O1 -0.873 1.982 -1.219
C2 -0.082 1.934 -0.307
C3 -0.480 2.080 1.143
C4 -1.534 1.024 1.507
C5 -1.001 -0.372 1.325
C6 -0.174 -0.945 2.291
C7 0.376 -2.207 2.099
C8 0.103 -2.915 0.932
C9 -0.724 -2.355 -0.035
C10 -1.273 -1.093 0.162
S11 1.652 1.651 -0.540
C12 1.675 1.435 -2.327
C13 1.239 0.033 -2.692
F14 1.315 -0.114 -4.071
H15 0.395 1.984 1.785
H16 -0.894 3.082 1.267
H17 -2.409 1.174 0.876
H18 -1.838 1.179 2.542
H19 0.040 -0.400 3.201
H20 1.011 -2.639 2.859
H21 0.527 -3.897 0.782
H22 -0.945 -2.902 -0.941
H23 -1.914 -0.656 -0.593
H24 1.009 2.172 -2.771
H25 2.696 1.618 -2.653
H26 0.211 -0.144 -2.387
H27 1.892 -0.712 -2.237

Forces:
O1 -0.5 5.1 24.7
C2 43.8 -3.1 41.2
C3 -154.1 -27.2 -142.0
C4 18.6 12.0 35.1
C5 64.2 66.1 99.4
C6 -11.7 -34.4 0.7
C7 -55.2 77.8 -20.2
C8 55.8 -65.2 1.5
C9 -47.0 22.2 -27.5
C10 -20.0 -37.5 -63.4
S11 -28.0 8.2 -20.3
C12 -98.6 -10.4 68.5
C13 16.0 -68.8 -40.8
F14 -4.1 8.1 21.5
H15 108.9 -18.0 68.5
H16 -5.1 8.3 7.4
H17 -9.1 12.9 -8.5
H18 5.9 -14.3 -32.2
H19 -5.3 1.8 -20.5
H20 21.3 -21.5 17.3
H21 -12.3 15.1 2.0
H22 16.6 1.3 17.8
H23 6.0 -3.2 5.6
H24 19.1 -1.2 -1.6
H25 87.4 20.0 -35.8
H26 -5.9 13.3 3.5
H27 -6.6 32.5 -2.1

Work:
O1 1.2
C2 1.6
C3 14.1
C4 -0.4
C5 5.8
C6 0.7
C7 2.6
C8 2.2
C9 1.1
C10 0.4
S11 0.7
C12 5.3
C13 2.5
F14 0.4
H15 0.1
H16 0.0
H17 0.2
H18 1.6
H19 0.5
H20 0.1
H21 -0.2
H22 0.6
H23 0.0
H24 0.5
H25 1.7
H26 0.2
H27 0.8

Sum of the work: 44.3 kcal/mol. Energy above the relaxed shape: 44.3 kcal/mol

# CC(=O)OCCCCC=[N+]=[N-]

Positions:
C1 -2.955 1.148 0.833
C2 -1.505 1.281 1.185
O3 -0.871 2.304 1.164
O4 -0.981 0.088 1.535
C5 0.421 0.102 1.855
C6 1.263 0.023 0.600
C7 1.118 -1.359 -0.100
C8 1.728 -1.286 -1.529
C9 1.072 -0.317 -2.478
N10 -0.181 -0.030 -2.329
N11 -1.281 0.207 -2.134
H12 -3.482 0.602 1.612
H13 -3.383 2.135 0.700
H14 -3.040 0.584 -0.094
H15 0.645 1.005 2.420
H16 0.567 -0.772 2.487
H17 2.313 0.148 0.879
H18 1.007 0.867 -0.041
H19 1.516 -2.108 0.439
H20 0.018 -1.517 -0.240
H21 2.778 -0.998 -1.442
H22 1.714 -2.297 -1.945
H23 1.554 0.130 -3.330

Relaxed positions:
C1 -2.955 1.148 0.833
C2 -1.505 1.281 1.185
O3 -0.871 2.304 1.164
O4 -0.981 0.088 1.535
C5 0.421 0.102 1.855
C6 1.263 0.023 0.600
C7 1.084 -1.294 -0.146
C8 1.728 -1.286 -1.529
C9 1.072 -0.317 -2.478
N10 -0.181 -0.030 -2.329
N11 -1.281 0.207 -2.134
H12 -3.482 0.602 1.612
H13 -3.383 2.135 0.700
H14 -3.040 0.584 -0.094
H15 0.645 1.005 2.420
H16 0.567 -0.772 2.487
H17 2.313 0.148 0.879
H18 1.007 0.867 -0.041
H19 1.516 -2.108 0.439
H20 0.018 -1.517 -0.240
H21 2.778 -0.998 -1.442
H22 1.714 -2.297 -1.945
H23 1.554 0.130 -3.330

Forces:
C1 0.1 0.0 -0.4
C2 0.1 0.5 0.2
O3 -0.2 -0.5 -0.1
O4 -0.3 0.0 -0.2
C5 1.0 1.8 1.1
C6 5.5 -19.4 6.0
C7 -58.3 97.7 -71.2
C8 3.8 -11.8 12.9
C9 -3.1 -1.2 6.7
N10 2.0 -0.5 -0.1
N11 -2.0 0.4 0.4
H12 -0.1 -0.2 0.2
H13 0.0 -0.2 0.0
H14 0.0 0.2 0.1
H15 -0.5 -0.2 0.2
H16 -0.1 0.3 0.1
H17 -0.1 2.2 1.3
H18 -1.0 -4.9 -3.7
H19 32.2 -58.7 42.3
H20 18.2 -5.6 7.5
H21 0.6 0.0 -1.3
H22 1.2 0.4 -2.3
H23 0.8 -0.4 0.4

Work:
C1 0.0
C2 0.0
O3 0.0
O4 0.0
C5 0.0
C6 0.0
C7 5.8
C8 0.0
C9 0.0
N10 0.0
N11 0.0
H12 0.0
H13 0.0
H14 0.0
H15 0.0
H16 0.0
H17 0.0
H18 0.0
H19 0.0
H20 0.0
H21 0.0
H22 0.0
H23 0.0

Sum of the work: 5.8 kcal/mol. Energy above the relaxed shape: 5.5 kcal/mol